**Computed bond dissociation enthalpy by substituent (isolated molecules, 298.15 K, ±2 kJ/mol)**

substituent: molecule, product, bond dissociation enthalpy (kJ/mol)
- methylsulfonyl: CS(=O)(=O)c1cccc(C(=O)OCC=O)c1, CS(=O)(=O)c1[c]ccc(C(=O)OCC=O)c1 + [H], 480
- formyl: O=CCOC(=O)c1cccc(C=O)c1, O=CCOC(=O)c1cc[c]c(C=O)c1 + [H], 476
- hydroxymethyl: O=CCOC(=O)c1cccc(CO)c1, O=CCOC(=O)c1cc[c]c(CO)c1 + [H], 473
- cyclopropyl: O=CCOC(=O)c1cccc(C2CC2)c1, O=CCOC(=O)c1cc[c]c(C2CC2)c1 + [H], 472
- methoxy: COc1cccc(C(=O)OCC=O)c1, COc1[c]ccc(C(=O)OCC=O)c1 + [H], 474
- amino: Nc1cccc(C(=O)OCC=O)c1, Nc1[c]ccc(C(=O)OCC=O)c1 + [H], 474
- methylthio: CSc1cccc(C(=O)OCC=O)c1, CSc1[c]ccc(C(=O)OCC=O)c1 + [H], 474
- vinyl: C=Cc1cccc(C(=O)OCC=O)c1, C=Cc1[c]ccc(C(=O)OCC=O)c1 + [H], 470
- nitro: O=CCOC(=O)c1cccc([N+](=O)[O-])c1, O=CCOC(=O)c1cc[c]c([N+](=O)[O-])c1 + [H], 484
- methoxycarbonyl: COC(=O)c1cccc(C(=O)OCC=O)c1, COC(=O)c1[c]ccc(C(=O)OCC=O)c1 + [H], 477
- bromo: O=CCOC(=O)c1cccc(Br)c1, O=CCOC(=O)c1cc[c]c(Br)c1 + [H], 478
- methyl: Cc1cccc(C(=O)OCC=O)c1, Cc1[c]ccc(C(=O)OCC=O)c1 + [H], 472
- acetamido: CC(=O)Nc1cccc(C(=O)OCC=O)c1, CC(=O)Nc1[c]ccc(C(=O)OCC=O)c1 + [H], 474
- ethyl: CCc1cccc(C(=O)OCC=O)c1, CCc1[c]ccc(C(=O)OCC=O)c1 + [H], 472
- acetyl: CC(=O)c1cccc(C(=O)OCC=O)c1, CC(=O)c1[c]ccc(C(=O)OCC=O)c1 + [H], 471
- isopropyl: CC(C)c1cccc(C(=O)OCC=O)c1, CC(C)c1[c]ccc(C(=O)OCC=O)c1 + [H], 470
- chloro: O=CCOC(=O)c1cccc(Cl)c1, O=CCOC(=O)c1cc[c]c(Cl)c1 + [H], 479
- tert-butyl: CC(C)(C)c1cccc(C(=O)OCC=O)c1, CC(C)(C)c1[c]ccc(C(=O)OCC=O)c1 + [H], 467
- aminomethyl: NCc1cccc(C(=O)OCC=O)c1, NCc1[c]ccc(C(=O)OCC=O)c1 + [H], 473
- fluoro: O=CCOC(=O)c1cccc(F)c1, O=CCOC(=O)c1cc[c]c(F)c1 + [H], 483
- hydroxy: O=CCOC(=O)c1cccc(O)c1, O=CCOC(=O)c1cc[c]c(O)c1 + [H], 476
- carboxy: O=CCOC(=O)c1cccc(C(=O)O)c1, O=CCOC(=O)c1cc[c]c(C(=O)O)c1 + [H], 477
- mercapto: O=CCOC(=O)c1cccc(S)c1, O=CCOC(=O)c1cc[c]c(S)c1 + [H], 473
- H: O=CCOC(=O)c1ccccc1, O=CCOC(=O)c1cc[c]cc1 + [H], 472
- dimethylamino: CN(C)c1cccc(C(=O)OCC=O)c1, CN(C)c1[c]ccc(C(=O)OCC=O)c1 + [H], 466
- ethynyl: C#Cc1cccc(C(=O)OCC=O)c1, C#Cc1[c]ccc(C(=O)OCC=O)c1 + [H], 478
- cyano: N#Cc1cccc(C(=O)OCC=O)c1, N#Cc1[c]ccc(C(=O)OCC=O)c1 + [H], 480
- phenyl: O=CCOC(=O)c1cccc(-c2ccccc2)c1, O=CCOC(=O)c1cc[c]c(-c2ccccc2)c1 + [H], 471
- carbamoyl: NC(=O)c1cccc(C(=O)OCC=O)c1, NC(=O)c1[c]ccc(C(=O)OCC=O)c1 + [H], 467
- acetoxy: CC(=O)Oc1cccc(C(=O)OCC=O)c1, CC(=O)Oc1[c]ccc(C(=O)OCC=O)c1 + [H], 476
- trifluoromethyl: O=CCOC(=O)c1cccc(C(F)(F)F)c1, O=CCOC(=O)c1cc[c]c(C(F)(F)F)c1 + [H], 478

- hydroxymethyl: CN(C)CC(=O)c1cccc(CO)c1, CN(C)CC(=O)c1[c]c(CO)ccc1 + [H], 462
- vinyl: C=Cc1cccc(C(=O)CN(C)C)c1, C=Cc1[c]c(C(=O)CN(C)C)ccc1 + [H], 463
- isopropyl: CC(C)c1cccc(C(=O)CN(C)C)c1, CC(C)c1[c]c(C(=O)CN(C)C)ccc1 + [H], 462
- acetyl: CC(=O)c1cccc(C(=O)CN(C)C)c1, CC(=O)c1[c]c(C(=O)CN(C)C)ccc1 + [H], 461
- methoxycarbonyl: COC(=O)c1cccc(C(=O)CN(C)C)c1, COC(=O)c1[c]c(C(=O)CN(C)C)ccc1 + [H], 469
- ethynyl: C#Cc1cccc(C(=O)CN(C)C)c1, C#Cc1[c]c(C(=O)CN(C)C)ccc1 + [H], 470
- chloro: CN(C)CC(=O)c1cccc(Cl)c1, CN(C)CC(=O)c1[c]c(Cl)ccc1 + [H], 469
- aminomethyl: CN(C)CC(=O)c1cccc(CN)c1, CN(C)CC(=O)c1[c]c(CN)ccc1 + [H], 465
- H: CN(C)CC(=O)c1ccccc1, CN(C)CC(=O)c1[c]cccc1 + [H], 467
- fluoro: CN(C)CC(=O)c1cccc(F)c1, CN(C)CC(=O)c1[c]c(F)ccc1 + [H], 471
- tert-butyl: CN(C)CC(=O)c1cccc(C(C)(C)C)c1, CN(C)CC(=O)c1[c]c(C(C)(C)C)ccc1 + [H], 459
- methylthio: CSc1cccc(C(=O)CN(C)C)c1, CSc1[c]c(C(=O)CN(C)C)ccc1 + [H], 462
- dimethylamino: CN(C)CC(=O)c1cccc(N(C)C)c1, CN(C)CC(=O)c1[c]c(N(C)C)ccc1 + [H], 459
- carboxy: CN(C)CC(=O)c1cccc(C(=O)O)c1, CN(C)CC(=O)c1[c]c(C(=O)O)ccc1 + [H], 469
- methoxy: COc1cccc(C(=O)CN(C)C)c1, COc1[c]c(C(=O)CN(C)C)ccc1 + [H], 465
- hydroxy: CN(C)CC(=O)c1cccc(O)c1, CN(C)CC(=O)c1[c]c(O)ccc1 + [H], 468
- acetamido: CC(=O)Nc1cccc(C(=O)CN(C)C)c1, CC(=O)Nc1[c]c(C(=O)CN(C)C)ccc1 + [H], 468
- formyl: CN(C)CC(=O)c1cccc(C=O)c1, CN(C)CC(=O)c1[c]c(C=O)ccc1 + [H], 467
- ethyl: CCc1cccc(C(=O)CN(C)C)c1, CCc1[c]c(C(=O)CN(C)C)ccc1 + [H], 465
- methylsulfonyl: CN(C)CC(=O)c1cccc(S(C)(=O)=O)c1, CN(C)CC(=O)c1[c]c(S(C)(=O)=O)ccc1 + [H], 468
- bromo: CN(C)CC(=O)c1cccc(Br)c1, CN(C)CC(=O)c1[c]c(Br)ccc1 + [H], 467
- methyl: Cc1cccc(C(=O)CN(C)C)c1, Cc1[c]c(C(=O)CN(C)C)ccc1 + [H], 467
- cyclopropyl: CN(C)CC(=O)c1cccc(C2CC2)c1, CN(C)CC(=O)c1[c]c(C2CC2)ccc1 + [H], 461
- trifluoromethyl: CN(C)CC(=O)c1cccc(C(F)(F)F)c1, CN(C)CC(=O)c1[c]c(C(F)(F)F)ccc1 + [H], 467
- carbamoyl: CN(C)CC(=O)c1cccc(C(N)=O)c1, CN(C)CC(=O)c1[c]c(C(N)=O)ccc1 + [H], 455
- amino: CN(C)CC(=O)c1cccc(N)c1, CN(C)CC(=O)c1[c]c(N)ccc1 + [H], 469
- phenyl: CN(C)CC(=O)c1cccc(-c2ccccc2)c1, CN(C)CC(=O)c1[c]c(-c2ccccc2)ccc1 + [H], 464
- nitro: CN(C)CC(=O)c1cccc([N+](=O)[O-])c1, CN(C)CC(=O)c1[c]c([N+](=O)[O-])ccc1 + [H], 467
- cyano: CN(C)CC(=O)c1cccc(C#N)c1, CN(C)CC(=O)c1[c]c(C#N)ccc1 + [H], 469
- acetoxy: CC(=O)Oc1cccc(C(=O)CN(C)C)c1, CC(=O)Oc1[c]c(C(=O)CN(C)C)ccc1 + [H], 467
- mercapto: CN(C)CC(=O)c1cccc(S)c1, CN(C)CC(=O)c1[c]c(S)ccc1 + [H], 465

- 2-oxopropyl: CC(=O)CC(N)(O)CCCl, CC(=O)C[C](N)O + [CH2]CCl, 357
- 4-methoxyphenyl: COc1ccc(C(N)(O)CCCl)cc1, COc1ccc([C](N)O)cc1 + [CH2]CCl, 318
- difluoromethyl: NC(O)(CCCl)C(F)F, N[C](O)C(F)F + [CH2]CCl, 357
- trifluoromethoxy: NC(O)(CCCl)OC(F)(F)F, N[C](O)OC(F)(F)F + [CH2]CCl, 360
- H: NC(O)CCCl, N[CH]O + [CH2]CCl, 364
- 4-pyridyl: NC(O)(CCCl)c1ccncc1, N[C](O)c1ccncc1 + [CH2]CCl, 303
- dimethylphosphino: CP(C)C(N)(O)CCCl, CP(C)[C](N)O + [CH2]CCl, 337